**Calculated reaction energies (isolated molecules, 298.15 K, machine-learned potential, ±0.6 kcal/mol)**

reaction,type,heat of reaction (kcal/mol),Gibbs energy of reaction (kcal/mol)
C#Cc1cc([N+](=O)[O-])no1 + [H][H] = C=Cc1cc([N+](=O)[O-])no1,hydrogenation of the C#C bond to C=C,-46.0,-37.1
C#Cc1cc([N+](=O)[O-])no1 + O[N+](=O)[O-] = C#Cc1onc([N+](=O)[O-])c1[N+](=O)[O-] + O,nitration of the aromatic ring with nitric acid,-14.7,-13.5
C#Cc1cc([N+](=O)[O-])no1 + C = C#C + Cc1cc([N+](=O)[O-])no1,exchange of groups with methane,1.6,1.2
C#Cc1cc([N+](=O)[O-])no1 + 3 [H][H] = C#Cc1cc(N)no1 + 2 O,reduction of the nitro group with hydrogen,-120.7,-117.3
C#Cc1cc([N+](=O)[O-])no1 + ClCl = C#Cc1onc([N+](=O)[O-])c1Cl + Cl,chlorination of the aromatic ring,-20.8,-20.3